Bonds broken and formed, calculated (isolated molecules, 298.15 K, bond dissociation enthalpies in kcal/mol, from a machine-learned potential, ±0.5 kcal/mol)

CC(=O)NCNC(=O)c1cccc(N)c1 + [H][H] → CC(=O)NCNC(=O)c1ccccc1 + N
Broken: C-N in CC(=O)NCNC(=O)c1cccc(N)c1 104.5, H-H in [H][H] 104.1
Formed: C-H in CC(=O)NCNC(=O)c1ccccc1 112.9, N-H in N 107.2
ΔH = 208.6 - 220.1 = -11.5 kcal/mol

CCOC(=O)NC[N+](=O)[O-] + [H][H] → COC(=O)NC[N+](=O)[O-] + C
Broken: C-C in CCOC(=O)NC[N+](=O)[O-] 91.3, H-H in [H][H] 104.1
Formed: C-H in COC(=O)NC[N+](=O)[O-] 100.1, C-H in C 104.7
ΔH = 195.4 - 204.8 = -9.4 kcal/mol

NCc1c[nH]c(CN)n1 + O → NO + Cc1c[nH]c(CN)n1
Broken: N-C in NCc1c[nH]c(CN)n1 74.7, O-H in O 118.6
Formed: N-O in NO 63.6, C-H in Cc1c[nH]c(CN)n1 90.5
ΔH = 193.3 - 154.1 = 39.2 kcal/mol

CCC[SiH2][N+](=O)[O-] + [H][H] → C + CC[SiH2][N+](=O)[O-]
Broken: C-C in CCC[SiH2][N+](=O)[O-] 87.7, H-H in [H][H] 104.1
Formed: C-H in C 104.7, C-H in CC[SiH2][N+](=O)[O-] 99.3
ΔH = 191.8 - 204.0 = -12.2 kcal/mol

CC(=O)NC1Cc2cn[nH]c2C1 + [H][H] → C + O=CNC1Cc2cn[nH]c2C1
Broken: C-C in CC(=O)NC1Cc2cn[nH]c2C1 88.5, H-H in [H][H] 104.1
Formed: C-H in C 104.7, C-H in O=CNC1Cc2cn[nH]c2C1 94.3
ΔH = 192.6 - 199.0 = -6.4 kcal/mol